Bond lengths and angles of C[Si](C)(C)C(=O)[C@]1(N)CC[C@H](O)C1 (computed, isolated molecules, atoms numbered as in the SMILES, hydrogens last):

bond	length (Å)
C1-Si2	1.865
Si2-C3	1.867
Si2-C4	1.862
Si2-C5	1.938
C5=O6	1.225
C5-C7	1.528
C7-N8	1.459
C7-C9	1.539
C9-C10	1.527
C10-C11	1.548
C11-O12	1.412
C11-C13	1.542
C13-C7	1.533

angle	value (degrees)
C1-Si2-C3	111.1
C1-Si2-C4	110.2
C1-Si2-C5	112.6
C3-Si2-C4	110.0
C3-Si2-C5	108.4
C4-Si2-C5	104.3
Si2-C5-O6	118.2
Si2-C5-C7	121.3
O6-C5-C7	120.5
C5-C7-N8	106.9
C5-C7-C9	107.1
C5-C7-C13	112.4
N8-C7-C9	111.0
N8-C7-C13	117.1